Reaction enthalpies from bond strengths (computed, isolated molecules, 298.15 K, bond dissociation enthalpies in kJ/mol, machine-learned potential, ±2 kJ/mol):

NCNC(=O)OCBr + hydrogen chloride (Cl) → NCNC(=O)OCCl + hydrogen bromide (Br)
Broken: C-Br in NCNC(=O)OCBr 287.5, Cl-H in hydrogen chloride (Cl) 431.1
Formed: C-Cl in NCNC(=O)OCCl 347.7, Br-H in hydrogen bromide (Br) 364.7
ΔH = 718.6 - 712.4 = 6.2 kJ/mol